## Reaction thermochemistry (calculated, gas phase, 298.15 K, from a machine-learned potential, ±0.02 eV)

| reaction | type | reaction enthalpy (eV) |
| --- | --- | --- |
| CC(=O)N=CC=O + OO (hydrogen peroxide) → CC(=O)N=CC(=O)O + O (water) | oxidation of the C(=O)-H group with hydrogen peroxide | -3.744 |
| CC(=O)N=CC=O + ClCl (chlorine) → O=CC=NC(=O)CCl + Cl (hydrogen chloride) | chlorination of a saturated carbon | -1.023 |
| CC(=O)N=CC=O + O (water) → CC(=O)N=CC(O)O | hydration of the carbonyl group | -0.375 |
| CC(=O)N=CC=O + NO (hydroxylamine) → CC(=O)N=CC=NO + O (water) | oxime formation | -0.753 |